## Deprotonation enthalpies (computed, gas phase, 298.15 K, ±0.5 kcal/mol)

### CC(=O)C1(C)CCC(N)C(C(=O)OCN)([Si](C)(C)C)S1

ion formed: atom, deprotonation enthalpy (kcal/mol)
[CH2-]C(=O)C1(C)CCC(N)C(C(=O)OCN)([Si](C)(C)C)S1: C, 353.8

### O=C(O)c1ccc([N+](=O)[O-])nn1

O=C([O-])c1ccc([N+](=O)[O-])nn1: O, 327.6

### C=Cc1ccc(S(C)(=O)=O)[nH]1

C=Cc1ccc(S(C)(=O)=O)[n-]1: N, 334.6
C=Cc1ccc(S([CH2-])(=O)=O)[nH]1: C, 360.7

### CC(C=Nc1nc([Si](C)(C)C)cnc1CO)(c1c[nH]cn1)C(F)F

CC(C=Nc1nc([Si](C)(C)C)cnc1CO)(c1c[n-]cn1)C(F)F: N, 329.6
CC(C=Nc1nc([Si](C)(C)C)cnc1C[O-])(c1c[nH]cn1)C(F)F: O, 359.5

### CN(C)CCS(C)=O

CN(C)C[CH-]S(C)=O: C, 372.8
[CH2-]S(=O)CCN(C)C: C, 374.4

### CC1CC(N(C)C)OC1=O

C[C-]1CC(N(C)C)OC1=O: C, 366.7

### CCc1[nH]ncc1C#N

CCc1[n-]ncc1C#N: N, 335.4

### COC(C)=NCC(C)=O

COC(C)=N[CH-]C(C)=O: C, 357.8
[CH2-]C(=O)CN=C(C)OC: C, 363.6